Reaction energies, calculated (isolated molecules, 298.15 K, ±0.6 kcal/mol)

reaction,ΔH (kcal/mol),Gibbs energy of reaction (kcal/mol)
OCC1CCC1c1cccs1 ⇌ C=C1CCC1c1cccs1 + O (water),9.5,-1.6
OCC1CCC1c1cccs1 + ClCl (chlorine) ⇌ OCC1(Cl)CCC1c1cccs1 + Cl (hydrogen chloride),-34.1,-32.8
OCC1CCC1c1cccs1 + [H][H] (hydrogen) ⇌ CC(CO)C(C)c1cccs1,-33.0,-25.1
OCC1CCC1c1cccs1 + O[N+](=O)[O-] (nitric acid) ⇌ O=[N+]([O-])c1csc(C2CCC2CO)c1 + O (water),-29.2,-27.7
OCCC1CCC1Br + ClCl (chlorine) ⇌ OC(Cl)CC1CCC1Br + Cl (hydrogen chloride),-33.3,-33.0
OCCC1CCC1Br ⇌ O=CCC1CCC1Br + [H][H] (hydrogen),17.9,8.7
OCCC1CCC1Br ⇌ OCCC1C=CC1 + Br (hydrogen bromide),24.5,13.2
OCCC1CCC1Br + ClCl (chlorine) ⇌ OCCC1C(Cl)CC1Br + Cl (hydrogen chloride),-30.8,-30.3
OCCC1CCC1Cc1ccccc1 + C (methane) ⇌ CC1CCC1Cc1ccccc1 + CCO (ethanol),3.3,0.8
OCCC1CCC1Cc1ccccc1 + ClCl (chlorine) ⇌ OC(Cl)CC1CCC1Cc1ccccc1 + Cl (hydrogen chloride),-35.0,-34.1
OCCC1CCC1Cc1ccccc1 + ClCl (chlorine) ⇌ OCCC1CCC1Cc1ccccc1Cl + Cl (hydrogen chloride),-30.0,-29.2
OCCC1CCC1Cc1ccccc1 + ClCl (chlorine) ⇌ OCCC1CCC1Cc1ccc(Cl)cc1 + Cl (hydrogen chloride),-29.4,-28.9
OCCC1CCC1[SiH3] + [H][H] (hydrogen) ⇌ CCC([SiH3])CCCO,-30.4,-23.3
OCCC1CCC1[SiH3] + ClCl (chlorine) ⇌ OCCC1C([SiH3])CC1Cl + Cl (hydrogen chloride),-33.4,-32.9
OCCC1CCC1[SiH3] ⇌ C=CC1CCC1[SiH3] + O (water),8.7,-2.9
OCCC1CCC1[SiH3] + C (methane) ⇌ CC1CCC1[SiH3] + CCO (ethanol),3.2,0.8